Conformers (calculated, isolated molecules, atoms numbered as in the SMILES, hydrogens last, machine-learned potential, ±0.1 kcal/mol):

CC(=O)O[C@H]1CCCC[C@@H]1Cl

conformer: shape | ΔE (kcal/mol)
1: C1-C2-O4-C5 178°; C2-O4-C5-C6 87°; O4 on C5 equatorial; Cl11 on C10 equatorial | 0.00
2: C1-C2-O4-C5 -178°; C2-O4-C5-C6 -69°; O4 on C5 equatorial; Cl11 on C10 equatorial | 1.95
3: C1-C2-O4-C5 179°; C2-O4-C5-C6 83° | 5.86
4: C1-C2-O4-C5 180°; C2-O4-C5-C6 82° | 6.28
5: C1-C2-O4-C5 -179°; C2-O4-C5-C6 159° | 6.53

N[C@H](F)C(=O)NCCc1ccccc1

1: H15-N1-C2-F3 -65°; N1-C2-C4-O5 151°; C2-C4-N6-C7 169°; C4-N6-C7-C8 -63°; N6-C7-C8-C9 -47° | 0.00
2: H15-N1-C2-F3 -54°; N1-C2-C4-O5 37°; C2-C4-N6-C7 175°; C4-N6-C7-C8 -76°; N6-C7-C8-C9 -58° | 0.17
3: H15-N1-C2-F3 -63°; N1-C2-C4-O5 -72°; C2-C4-N6-C7 179°; C4-N6-C7-C8 82°; N6-C7-C8-C9 -176° | 1.00
4: H15-N1-C2-F3 55°; N1-C2-C4-O5 157°; C2-C4-N6-C7 -174°; C4-N6-C7-C8 78°; N6-C7-C8-C9 -177° | 1.71
5: H15-N1-C2-F3 -66°; N1-C2-C4-O5 154°; C2-C4-N6-C7 -180°; C4-N6-C7-C8 160°; N6-C7-C8-C9 59° | 1.85

C=CCO[P@](=O)(O)OP(=O)(O)O

1: C1-C2-C3-O4 2°; C2-C3-O4-P5 -101°; C3-O4-P5-O6 -16°; O4-P5-O7-H18 -155°; O4-P5-O8-P9 179°; hydrogen bond O7-H···O10 2.00 Å; hydrogen bond O11-H···O6 1.97 Å | 0.00
2: C1-C2-C3-O4 0°; C2-C3-O4-P5 174°; C3-O4-P5-O6 178°; O4-P5-O7-H18 -158°; O4-P5-O8-P9 -178°; hydrogen bond O7-H···O10 1.99 Å; hydrogen bond O12-H···O6 1.97 Å | 1.03
3: C1-C2-C3-O4 0°; C2-C3-O4-P5 178°; C3-O4-P5-O6 -59°; O4-P5-O7-H18 145°; O4-P5-O8-P9 -153°; hydrogen bond O11-H···O6 1.77 Å | 2.69
4: C1-C2-C3-O4 0°; C2-C3-O4-P5 -173°; C3-O4-P5-O6 50°; O4-P5-O7-H18 161°; O4-P5-O8-P9 -104°; hydrogen bond O12-H···O6 1.79 Å | 3.55